# Computed geometry (isolated molecules, Å, at the energy minimum)

## O=[N+]([O-])CCC(F)(F)F, C3H4F3NO2

13
C3H4F3NO2
H 1.041 1.545 0.246
H 1.276 -1.038 -0.089
C 0.213 0.863 0.065
C -0.360 0.493 1.408
H 1.319 -0.030 -1.548
C 0.714 -0.342 -0.701
F 0.569 -0.065 2.197
O -1.330 -0.510 -1.806
N -0.408 -1.134 -1.307
F -0.830 1.568 2.041
F -1.360 -0.386 1.298
H -0.552 1.383 -0.506
O -0.292 -2.346 -1.298

Rotational constants (GHz): 3.188, 1.027, 0.999

## O=[N+]([O-])CCC1CC1, C5H9NO2

17
C5H9NO2
O -0.856 -2.421 0.055
C 0.201 0.941 0.123
H 1.227 0.343 -1.665
H 1.046 1.265 0.717
H -1.802 0.084 0.543
C -0.855 1.973 -0.145
C -1.120 0.867 0.838
H -1.140 1.116 1.888
O 0.494 -2.104 1.723
H 1.359 -2.062 -1.163
H 2.035 -1.137 0.209
N 0.187 -2.013 0.545
H -0.384 -0.339 -1.487
H -1.360 1.927 -1.099
C 1.147 -1.337 -0.381
C 0.522 -0.072 -0.942
H -0.701 2.969 0.240

Rotational constants (GHz): 3.716, 1.412, 1.285

## O=[N+]([O-])CCCc1ccccc1, C9H11NO2

23
C9H11NO2
H -1.708 -0.791 0.048
C 0.783 -0.464 -1.160
C 0.793 1.826 -0.122
H 0.638 2.807 3.118
C -1.621 -1.261 -0.927
C 0.746 2.676 0.977
C -0.595 -0.584 -1.817
C 0.675 2.148 2.262
H -2.591 -1.324 -1.414
H 1.143 -1.455 -0.878
C 0.655 0.770 2.439
H 0.769 3.746 0.831
C 0.773 0.440 0.044
H 0.602 0.352 3.435
H 0.856 2.242 -1.120
O -0.969 -3.003 0.483
O -1.117 -3.411 -1.641
N -1.208 -2.676 -0.670
C 0.705 -0.078 1.336
H -0.521 -1.142 -2.750
H -0.976 0.410 -2.054
H 0.683 -1.151 1.480
H 1.483 -0.077 -1.902

Rotational constants (GHz): 2.088, 0.538, 0.466